Calculated positions (Å), relaxed molecules. Atoms in the order of the SMILES, hydrogens last

24
C9H13NO
C 2.020 -1.402 0.247
C 0.978 -2.233 0.223
C -0.133 -2.222 1.226
C -1.426 -1.671 0.624
N -1.253 -0.301 0.196
C -1.983 0.715 0.700
O -2.914 0.578 1.475
C -1.595 2.111 0.212
C -0.352 2.186 -0.550
C 0.683 2.183 -1.169
C 1.937 2.192 -1.917
H 2.784 -1.435 -0.517
H 2.137 -0.676 1.042
H 0.888 -2.944 -0.592
H 0.147 -1.613 2.087
H -0.324 -3.237 1.581
H -2.230 -1.674 1.357
H -1.733 -2.289 -0.223
H -0.456 -0.066 -0.373
H -2.433 2.473 -0.385
H -1.548 2.744 1.097
H 2.440 3.151 -1.811
H 2.606 1.414 -1.553
H 1.757 2.018 -2.976

SMILES: C=CCCNC(=O)CC#CC

---

18
C7H8OSSi
C -1.255 1.360 -2.769
C -0.735 0.313 -2.478
C -0.117 -0.959 -2.092
O -0.931 -1.716 -1.214
Si -1.396 -1.167 0.263
C 0.031 -0.392 1.146
C 0.188 0.947 1.431
C 1.420 1.254 2.064
C 2.194 0.142 2.248
S 1.422 -1.262 1.660
H -1.715 2.280 -3.034
H 0.049 -1.567 -2.979
H 0.852 -0.759 -1.629
H -2.435 -0.126 0.173
H -1.899 -2.362 0.953
H -0.562 1.684 1.185
H 1.718 2.246 2.367
H 3.169 0.080 2.701

SMILES: C#CCO[SiH2]c1cccs1